## Conformers (calculated, isolated molecules, atoms numbered as in the SMILES, hydrogens last, from a machine-learned potential, ±0.1 kcal/mol)

### C#CCN(C)C(=O)COC

conformer,shape,relative energy (kcal/mol)
1,C2-C3-N4-C5 72°; C3-N4-C6-O7 164°; N4-C6-C8-O9 -54°; C6-C8-O9-C10 -65°,0.00
2,C2-C3-N4-C5 66°; C3-N4-C6-O7 -8°; N4-C6-C8-O9 -57°; C6-C8-O9-C10 -62°,0.25
3,C2-C3-N4-C5 64°; C3-N4-C6-O7 -4°; N4-C6-C8-O9 56°; C6-C8-O9-C10 65°,0.36
4,C2-C3-N4-C5 71°; C3-N4-C6-O7 -177°; N4-C6-C8-O9 51°; C6-C8-O9-C10 65°,0.36

### C#CCN(C)C(=O)COC(C)=O

conformer,shape,relative energy (kcal/mol)
1,C2-C3-N4-C5 -64°; C3-N4-C6-O7 -5°; N4-C6-C8-O9 -177°; C6-C8-O9-C10 73°; C8-O9-C10-C11 -171°,0.00
2,C2-C3-N4-C5 62°; C3-N4-C6-O7 -6°; N4-C6-C8-O9 178°; C6-C8-O9-C10 -74°; C8-O9-C10-C11 170°,0.05
3,C2-C3-N4-C5 -59°; C3-N4-C6-O7 8°; N4-C6-C8-O9 180°; C6-C8-O9-C10 -74°; C8-O9-C10-C11 171°,0.19
4,C2-C3-N4-C5 61°; C3-N4-C6-O7 -9°; N4-C6-C8-O9 -179°; C6-C8-O9-C10 74°; C8-O9-C10-C11 -172°,0.20

### C#CCN(C)C(=O)Cc1ccc(Cl)cc1

conformer,shape,relative energy (kcal/mol)
1,C2-C3-N4-C5 -66°; C3-N4-C6-O7 9°; N4-C6-C8-C9 74°; C6-C8-C9-C10 -144°,0.00
2,C2-C3-N4-C5 -83°; C3-N4-C6-O7 -174°; N4-C6-C8-C9 76°; C6-C8-C9-C10 44°,0.06
3,C2-C3-N4-C5 69°; C3-N4-C6-O7 167°; N4-C6-C8-C9 77°; C6-C8-C9-C10 47°,0.18